One bond to hydrogen stretched or pressed: calculated positions (Å) and forces (eV/Å, ±0.009); atoms in the order of the SMILES, hydrogens last

molecule	bond	relaxed length (Å)	length (Å)	force on H, away from its neighbour (eV/Å)	energy above the relaxed shape (eV)
O=C(c1ccco1)C1CC1	C8–H14	1.07	1.39	-4.83	1.05

O=C(c1ccco1)C1CC1:

18
positions, forces
O -1.75 -0.82 0.33 0.06 0.00 0.10
C -0.64 -0.33 0.23 0.20 0.15 -0.25
C -0.17 0.15 -1.07 0.04 0.01 0.04
C -0.78 0.17 -2.29 -0.06 -0.03 0.01
C 0.14 0.76 -3.19 0.02 0.02 -0.04
C 1.25 1.05 -2.46 -0.05 -0.02 0.02
O 1.08 0.69 -1.17 0.02 0.03 -0.12
C 0.27 -0.20 1.39 3.82 1.67 -0.44
C -0.40 0.07 2.73 0.16 0.12 -0.01
C 0.16 -1.28 2.45 0.16 0.04 -0.05
H -1.78 -0.20 -2.49 0.03 0.01 0.00
H 0.01 0.94 -4.25 0.00 0.00 0.01
H 2.20 1.50 -2.70 0.00 0.00 0.01
H 1.52 0.37 1.16 -4.34 -1.96 0.78
H 0.13 0.72 3.41 -0.02 -0.02 0.00
H -1.47 0.17 2.69 -0.03 0.02 -0.02
H 1.08 -1.57 2.94 -0.01 -0.01 0.01
H -0.54 -2.07 2.23 0.00 -0.03 -0.03